Calculated isomers (gas phase, 298.15 K)

C6H3F3N2O2 (±0.01 eV):

{"isomer": "N#C[C@@H]1C(=O)NC(=O)[C@@H]1C(F)(F)F", "relative_enthalpy_ev": 0.117}
{"isomer": "N#C[C@@H]1C(=O)NC(=O)[C@H]1C(F)(F)F", "relative_enthalpy_ev": 0.000}

C9H9F3O3 (±0.011 eV):

{"isomer": "CC(=O)O[C@H]1C=C[C@H](OC(F)(F)F)C=C1", "relative_enthalpy_ev": 0.001}
{"isomer": "CC(=O)O[C@H]1C=C[C@@H](OC(F)(F)F)C=C1", "relative_enthalpy_ev": 0.000}

C16H21BClN3O2 (±0.04 eV):

{"isomer": "Cc1ccc(N(C)C)c([C@@H](B(O)O[C@@H](N)Cl)c2cccnc2)c1", "relative_enthalpy_ev": 0.685}
{"isomer": "CC(C)c1cnc(N(C)CCl)c(Cc2cccc(B(O)O)c2)n1", "relative_enthalpy_ev": 0.000}

C12H21N (±0.01 eV):

{"isomer": "C1C[C@@H]2CC[C@@H]3CCNC[C@@H]3[C@@H]2C1", "relative_enthalpy_ev": 0.318}
{"isomer": "C1C[C@@H]2CC[C@@H]3CCNC[C@@H]3[C@H]2C1", "relative_enthalpy_ev": 0.316}
{"isomer": "C1C[C@@H]2CC[C@@H]3CCNC[C@H]3[C@@H]2C1", "relative_enthalpy_ev": 0.022}
{"isomer": "C1C[C@@H]2CC[C@H]3CCNC[C@@H]3[C@@H]2C1", "relative_enthalpy_ev": 0.000}